Conformers (calculated, gas phase, atoms numbered as in the SMILES, hydrogens last, from a machine-learned potential, ±0.1 kcal/mol):

FC(F)(F)Oc1ccnc(CN[C@H]2CCCC[C@H]3CNCC[C@@H]32)c1:

conformer: shape | ΔE (kcal/mol)
1: F1-C2-O5-C6 180°; C2-O5-C6-C7 179°; N9-C10-C11-N12 -138°; C10-C11-N12-C13 72°; C11-N12-C13-C14 61°; C17 on C18 equatorial; C13 on C23 equatorial | 0.00
2: F1-C2-O5-C6 177°; C2-O5-C6-C7 -175°; N9-C10-C11-N12 79°; C10-C11-N12-C13 73°; C11-N12-C13-C14 65°; C17 on C18 equatorial; C13 on C23 equatorial | 2.92
3: F1-C2-O5-C6 61°; C2-O5-C6-C7 97°; N9-C10-C11-N12 -70°; C10-C11-N12-C13 -62°; C11-N12-C13-C14 91°; C17 on C18 equatorial; C13 on C23 equatorial | 2.97
4: F1-C2-O5-C6 -62°; C2-O5-C6-C7 90°; N9-C10-C11-N12 -91°; C10-C11-N12-C13 172°; C11-N12-C13-C14 56°; C17 on C18 equatorial; C13 on C23 equatorial | 3.71
5: F1-C2-O5-C6 -58°; C2-O5-C6-C7 175°; N9-C10-C11-N12 35°; C10-C11-N12-C13 -158°; C11-N12-C13-C14 -66°; C17 on C18 equatorial; C13 on C23 equatorial; hydrogen bond N12-H···N9 2.20 Å | 3.75

FC(F)(F)Oc1ccnc(CN[C@H]2CCCC[C@@H]3CNCC[C@H]32)c1:

1: F1-C2-O5-C6 -62°; C2-O5-C6-C7 2°; N9-C10-C11-N12 -58°; C10-C11-N12-C13 -56°; C11-N12-C13-C14 167°; C17 on C18 equatorial; C13 on C23 equatorial | 0.00
2: F1-C2-O5-C6 179°; C2-O5-C6-C7 1°; N9-C10-C11-N12 43°; C10-C11-N12-C13 -164°; C11-N12-C13-C14 163°; C17 on C18 equatorial; C13 on C23 equatorial | 0.73
3: F1-C2-O5-C6 179°; C2-O5-C6-C7 3°; N9-C10-C11-N12 -69°; C10-C11-N12-C13 -62°; C11-N12-C13-C14 86°; C17 on C18 equatorial; C13 on C23 equatorial | 1.58
4: F1-C2-O5-C6 -64°; C2-O5-C6-C7 81°; N9-C10-C11-N12 100°; C10-C11-N12-C13 -55°; C11-N12-C13-C14 167°; C17 on C18 equatorial; C13 on C23 equatorial | 2.13
5: F1-C2-O5-C6 62°; C2-O5-C6-C7 -3°; N9-C10-C11-N12 -98°; C10-C11-N12-C13 -176°; C11-N12-C13-C14 164°; C17 on C18 equatorial; C13 on C23 equatorial | 2.68

FC(F)(F)Oc1ccnc2c1CCCC2:

1: F1-C2-O5-C6 60°; C2-O5-C6-C7 2° | 0.00
2: F1-C2-O5-C6 -174°; C2-O5-C6-C7 -79° | 0.39
3: F1-C2-O5-C6 -62°; C2-O5-C6-C7 3° | 3.35

FC(F)(F)Oc1ccnc2cc(Cc3cnno3)ccc12:

1: F1-C2-O5-C6 -61°; C2-O5-C6-C7 1°; C11-C12-C13-C14 -100°; C12-C13-C14-C15 9° | 0.00
2: F1-C2-O5-C6 -180°; C2-O5-C6-C7 -2°; C11-C12-C13-C14 -108°; C12-C13-C14-C15 106° | 0.43
3: F1-C2-O5-C6 -55°; C2-O5-C6-C7 -78°; C11-C12-C13-C14 100°; C12-C13-C14-C15 -7° | 0.86
4: F1-C2-O5-C6 67°; C2-O5-C6-C7 -75°; C11-C12-C13-C14 -111°; C12-C13-C14-C15 -112° | 1.55

FC(F)(F)Oc1ccnc2ccccc12:

1: F1-C2-O5-C6 -60°; C2-O5-C6-C7 0° | 0.00
2: F1-C2-O5-C6 -53°; C2-O5-C6-C7 -76° | 0.81

FC(F)(F)Oc1ccnnn1:

1: F1-C2-O5-C6 -62°; C2-O5-C6-C7 -180° | 0.00
2: F1-C2-O5-C6 180°; C2-O5-C6-C7 1° | 1.32